## Enthalpies of isomers (calculated, gas phase, 298.15 K)

### C13H14O3 (±0.7 kcal/mol)

isomer	enthalpy above the lowest of these (kcal/mol)
C=C/C=C(/C(=O)OC)c1ccc(OC)cc1	28.8
O=C(CC(=O)C1CCC1)Oc1ccccc1	17.9
COC(=O)CC(=O)c1cccc(C2CC2)c1	16.3
CC(=O)Oc1cccc(C(=O)CC2CC2)c1	15.4
COC(=O)c1cccc(C(=O)CC2CC2)c1	14.9
CC(=O)OCC(=O)c1cccc(C2CC2)c1	13.9
CC(=O)COC(=O)c1cccc(C2CC2)c1	13.9
CC(=O)CC(=O)CC(=O)c1ccc(C)cc1	0.0

### C11H9F3O (±0.2 kcal/mol)

isomer	enthalpy above the lowest of these (kcal/mol)
O=C[C@@H]1C[C@@H]1c1ccc(C(F)(F)F)cc1	2.0
O=C[C@@H]1C[C@H]1c1ccc(C(F)(F)F)cc1	0.0

### C10H18OS (±0.2 kcal/mol)

isomer	enthalpy above the lowest of these (kcal/mol)
CSCC(=O)/C=C\CC(C)(C)C	1.7
CSCC(=O)/C=C/CC(C)(C)C	0.0

### C11H17F (±0.2 kcal/mol)

isomer	enthalpy above the lowest of these (kcal/mol)
C=C[C@@H](F)C[C@@H](C=C)C1CCC1	0.9
C=C[C@@H](F)C[C@H](C=C)C1CCC1	0.0

### C9H14N3O2P (±0.2 kcal/mol)

isomer	enthalpy above the lowest of these (kcal/mol)
C=C[C@@H](Cc1nnon1)[P@@](C)CC(C)=O	0.1
C=C[C@@H](Cc1nnon1)[P@](C)CC(C)=O	0.0

### C4H7NO2 (±0.17 kcal/mol)

isomer	enthalpy above the lowest of these (kcal/mol)
N[C@@H](O)/C=C\C=O	1.1
N[C@@H](O)/C=C/C=O	0.0